# Deprotonation enthalpy by substituent (computed, gas phase, 298.15 K, ±2 kJ/mol)

| substituent | molecule | product | deprotonation enthalpy (kJ/mol) |
| --- | --- | --- | --- |
| carboxy | CSCNC(=O)C(N)C(=O)O | CSC[N-]C(=O)C(N)C(=O)O | 1403.8 |
| cyano | CSCNC(=O)C(N)C#N | CSC[N-]C(=O)C(N)C#N | 1418.2 |
| nitro | CSCNC(=O)C(N)[N+](=O)[O-] | CSC[N-]C(=O)C(N)[N+](=O)[O-] | 1418.6 |
| phenyl | CSCNC(=O)C(N)c1ccccc1 | CSC[N-]C(=O)C(N)c1ccccc1 | 1449.9 |
| vinyl | C=CC(N)C(=O)NCSC | C=CC(N)C(=O)[N-]CSC | 1461.0 |